Enthalpies of isomers (computed, isolated molecules, 298.15 K)

C12H12F3N (±0.7 kcal/mol):

| isomer | relative enthalpy (kcal/mol) |
| --- | --- |
| FC(F)(F)c1ccc(/C=N/CC2CC2)cc1 | 6.3 |
| C=CCC/N=C/c1ccc(C(F)(F)F)cc1 | 0.0 |

C5H12N2OSi (±0.4 kcal/mol):

| isomer | relative enthalpy (kcal/mol) |
| --- | --- |
| CN(/C=C/C(N)=O)C[SiH3] | 2.3 |
| CN(/C=C/[SiH3])CC(N)=O | 0.0 |

C7H12O3 (±0.5 kcal/mol):

| isomer | relative enthalpy (kcal/mol) |
| --- | --- |
| COC(=O)[C@@H]1C[C@@H](C)CO1 | 13.4 |
| CC#C[C@@H](O)[C@@H](O)COC | 61.9 |
| COC(=O)C[C@@H](C)CC=O | 8.4 |
| CC[C@@H](O)CC(=O)CC=O | 16.3 |
| CC(=O)O[C@@H]1CC[C@@H](O)C1 | 0.0 |
| C=C[C@@H](O)C(=O)CCOC | 39.5 |
| C=CCCOC(=O)OCC | 15.5 |
| COC/C=C/COC(C)=O | 30.1 |

C12H9F (±0.6 kcal/mol):

| isomer | relative enthalpy (kcal/mol) |
| --- | --- |
| C#C/C=C/C(=C)c1ccc(F)cc1 | 0.0 |
| C#CC1=C[C@@H](c2ccc(F)cc2)C1 | 10.3 |
| CC#C[C@@H]1C=C1c1ccc(F)cc1 | 28.1 |
| C#C[C@@H]1C=C(c2ccc(F)cc2)C1 | 9.6 |
| C#CCC1=C[C@@H]1c1ccc(F)cc1 | 34.8 |

C11H13NO3 (±0.7 kcal/mol):

| isomer | relative enthalpy (kcal/mol) |
| --- | --- |
| COC(=O)CC(=O)c1cccc(CN)c1 | 21.3 |
| CC(=O)CC(=O)C[C@@H](O)c1ccncc1 | 27.5 |
| CN(C)CC(=O)c1cccc(C(=O)O)c1 | 20.2 |
| CC(=O)CC(=O)Nc1cccc(CO)c1 | 14.4 |
| COC(=O)CCc1cccc(C(N)=O)c1 | 0.0 |

C10H16N2 (±0.5 kcal/mol):

| isomer | relative enthalpy (kcal/mol) |
| --- | --- |
| CC[C@@H](N)Cc1ccc(N)cc1 | 2.6 |
| Cc1cccc(NCN(C)C)c1 | 19.5 |
| N#C[C@@H]1CC[C@@H](N)[C@H](C2CC2)C1 | 25.4 |
| CC(C)(C)c1cnccc1CN | 14.6 |
| CCc1nccc(C(C)(C)C)n1 | 0.2 |
| CCc1cnc(C(C)(C)C)nc1 | 3.1 |
| CC(C)c1ccnc(N(C)C)c1 | 11.6 |
| CC(C)[C@@H]1CCc2[nH]cnc2C1 | 0.0 |

C6H9BrO (±0.18 kcal/mol):

| isomer | relative enthalpy (kcal/mol) |
| --- | --- |
| C=C(C)/C=C(/O)CBr | 1.9 |
| C=C(C)/C=C(\O)CBr | 0.0 |

C9H19NOS (±0.2 kcal/mol):

| isomer | relative enthalpy (kcal/mol) |
| --- | --- |
| CN(C)[C@@H]1OC[C@H](C(C)(C)C)S1 | 0.0 |
| CN(C)[C@@H]1OC[C@@H](C(C)(C)C)S1 | 0.3 |